Computed reaction energies (isolated molecules, 298.15 K, machine-learned potential, ±3 kJ/mol)

reaction: heat of reaction (kJ/mol)
O=[N+]([O-])c1nc[nH]n1 + ClCl ⇌ O=[N+]([O-])c1n[nH]c(Cl)n1 + Cl: -105.4
C=CS(=O)(=O)CCC1CCC1 + C ⇌ C=CS(=O)(=O)CC + CC1CCC1: 12.9
Fc1ccc(CCBr)cc1 + N ⇌ NCCc1ccc(F)cc1 + Br: 20.5
C#Cc1cnccc1S + ClCl ⇌ C#Cc1cnc(Cl)cc1S + Cl: -126.7
CP(C)C(N)(O)CC(=O)O + C ⇌ CCC(N)(O)P(C)C + O=CO: 46.6
O=C(O)N1CCN(C(=O)O)CC1 + CO ⇌ COC(=O)N1CCN(C(=O)O)CC1 + O: -17.4
CCOC1CNCC1OC(F)(F)F + C ⇌ CC + COC1CNCC1OC(F)(F)F: 23.6
C=CC1CCCCC1C + [H][H] ⇌ CCC1CCCCC1C: -119.1